## Bond strengths of C=CSC(C=C)OC, computed (gas phase, 298.15 K, ±1.9 kJ/mol)

bond: radicals formed; bond dissociation enthalpy (kJ/mol)
- C-S: C=C[S] + C=C[CH]OC; 215.4
- C-O: C=C[CH]SC=C + methoxy radical (C[O]); 291.0
- C-O: C=CSC([O])C=C + methyl radical ([CH3]); 339.4
- C-H: C=CS[C](C=C)OC + hydrogen atom ([H]); 341.6
- C-S: vinyl radical ([CH]=C) + C=CC([S])OC; 360.9
- C-C: C=CS[CH]OC + vinyl radical ([CH]=C); 399.5
- C-H: [CH2]OC(C=C)SC=C + hydrogen atom ([H]); 408.3
- C-H: C=[C]SC(C=C)OC + hydrogen atom ([H]); 438.3
- C-H: C=[C]C(OC)SC=C + hydrogen atom ([H]); 457.6
- C-H: [CH]=CSC(C=C)OC + hydrogen atom ([H]); 465.2
- C-H: [CH]=CC(OC)SC=C + hydrogen atom ([H]); 471.3